Enthalpies of isomers (computed, gas phase, 298.15 K)

C13H20N2 (±0.2 kcal/mol)

{"isomer": "C/N=C(\\CC(C)(C)C)c1ccc(N)cc1", "delta_h_relative_to_the_lowest_isomer_listed_kcal_per_mol": 0.0}
{"isomer": "C/N=C(/CC(C)(C)C)c1ccc(N)cc1", "delta_h_relative_to_the_lowest_isomer_listed_kcal_per_mol": 0.2}

C5H9N3O3S (±0.5 kcal/mol)

{"isomer": "COC(=O)NC(=S)NNC(C)=O", "delta_h_relative_to_the_lowest_isomer_listed_kcal_per_mol": 0.0}
{"isomer": "N[C@@H](CCO)Oc1nc(O)ns1", "delta_h_relative_to_the_lowest_isomer_listed_kcal_per_mol": 8.4}
{"isomer": "CC(=O)NCS(=O)(=O)NCC#N", "delta_h_relative_to_the_lowest_isomer_listed_kcal_per_mol": 12.4}
{"isomer": "CS(=O)(=O)CCCC(=O)N=[N+]=[N-]", "delta_h_relative_to_the_lowest_isomer_listed_kcal_per_mol": 44.2}
{"isomer": "CS(=O)(=O)CNC(=O)CC=[N+]=[N-]", "delta_h_relative_to_the_lowest_isomer_listed_kcal_per_mol": 47.2}
{"isomer": "CN(CS(C)(=O)=O)c1ncon1", "delta_h_relative_to_the_lowest_isomer_listed_kcal_per_mol": 47.5}
{"isomer": "NC(=O)[C@@H]1NCSC[C@H]1[N+](=O)[O-]", "delta_h_relative_to_the_lowest_isomer_listed_kcal_per_mol": 54.9}
{"isomer": "CN(C)c1conc1S(N)(=O)=O", "delta_h_relative_to_the_lowest_isomer_listed_kcal_per_mol": 64.6}